# Computed proton affinities (gas phase, 298.15 K, machine-learned potential, ±0.5 kcal/mol)

## CCC#CCC(C)=O

ion formed,atom,proton affinity (kcal/mol)
CCC#CCC(C)=[OH+],O,203.4

## COc1coc(F)n1

ion formed,atom,proton affinity (kcal/mol)
COc1coc(F)[nH+]1,N,203.9
C[OH+]c1coc(F)n1,O,175.0

## Oc1cccc(Cl)n1

ion formed,atom,proton affinity (kcal/mol)
Oc1cccc(Cl)[nH+]1,N,211.9
[OH2+]c1cccc(Cl)n1,O,171.4

## NC(O)(Br)CCl

ion formed,atom,proton affinity (kcal/mol)
[NH3+]C(O)(Br)CCl,N,203.0

## N#CCCC(=N)O

ion formed,atom,proton affinity (kcal/mol)
N#CCCC(=[NH2+])O,N,216.3
N=C(O)CCC#[NH+],N,195.9
N#CCCC(=N)[OH2+],O,177.9

## C=C(C1CC1)N(C)C

ion formed,atom,proton affinity (kcal/mol)
C=C(C1CC1)[NH+](C)C,N,225.0

## [N-]=[N+]=NC(=O)C[N+](=O)[O-]

ion formed,atom,proton affinity (kcal/mol)
[N-]=[N+]=NC(=[OH+])C[N+](=O)[O-],O,189.2

## O=CCCCB(O)O

ion formed,atom,proton affinity (kcal/mol)
OB(O)CCCC=[OH+],O,191.0
O=CCCCB(O)[OH2+],O,180.6

## CC1CCOCC1

ion formed,atom,proton affinity (kcal/mol)
CC1CC[OH+]CC1,O,200.4

## NN1CCN(N)CC1

ion formed,atom,proton affinity (kcal/mol)
NN1CC[NH+](N)CC1,N,223.3

## C=CCC#COC(C)=O

ion formed,atom,proton affinity (kcal/mol)
C=CCC#COC(C)=[OH+],O,190.6